**Calculated reaction enthalpies from bond strengths (isolated molecules, 298.15 K, bond dissociation enthalpies in kcal/mol, machine-learned potential, ±0.5 kcal/mol)**

CC#CC(C)O + hydrogen chloride, Cl -> CC#CCl + ethanol, CCO
Broken: C-C in CC#CC(C)O 118.8, Cl-H in hydrogen chloride, Cl 103.0
Formed: C-Cl in CC#CCl 109.7, C-H in ethanol, CCO 94.7
ΔH = 221.8 - 204.4 = 17.4 kcal/mol

N#CCOC(=O)NCN + hydrogen bromide, Br -> NCNC(=O)OCBr + hydrogen cyanide, C#N
Broken: C-C in N#CCOC(=O)NCN 114.6, Br-H in hydrogen bromide, Br 87.2
Formed: C-Br in NCNC(=O)OCBr 68.7, C-H in hydrogen cyanide, C#N 126.3
ΔH = 201.8 - 195.0 = 6.8 kcal/mol

CSc1ncccc1F + hydrogen sulfide, S -> CSc1ncccc1S + hydrogen fluoride, F
Broken: C-F in CSc1ncccc1F 125.2, S-H in hydrogen sulfide, S 90.9
Formed: C-S in CSc1ncccc1S 89.1, F-H in hydrogen fluoride, F 136.3
ΔH = 216.1 - 225.4 = -9.3 kcal/mol